# Reaction thermochemistry, calculated (isolated molecules, 298.15 K, machine-learned potential, ±0.6 kcal/mol)

reaction: heat of reaction (kcal/mol); Gibbs energy of reaction (kcal/mol)
Fc1cc(F)c(S)cn1 + ClCl ⇌ Fc1ncc(S)c(F)c1Cl + Cl: -23.5; -23.0
Fc1cc(F)c(S)cn1 + ClCl ⇌ Fc1cc(F)c(S)c(Cl)n1 + Cl: -29.4; -28.1
Fc1cc(F)c(S)cn1 + O[N+](=O)[O-] ⇌ O=[N+]([O-])c1nc(F)cc(F)c1S + O: -23.4; -21.2
Fc1cc(F)c(S)cn1 + O[N+](=O)[O-] ⇌ O=[N+]([O-])c1c(F)ncc(S)c1F + O: -16.1; -15.0
CC(Br)C1CC1 + Cl ⇌ CC(Cl)C1CC1 + Br: 2.0; 2.0
CC(Br)C1CC1 ⇌ C=CC1CC1 + Br: 20.3; 9.6
CC(Br)C1CC1 + N ⇌ CC(N)C1CC1 + Br: 5.3; 6.0
CC(Br)C1CC1 ⇌ CC=C1CC1 + Br: 28.0; 16.8
O=NC(S)CCCO + ClCl ⇌ O=NC(S)CCC(O)Cl + Cl: -33.9; -33.2
O=NC(S)CCCO + C ⇌ CCC(S)N=O + CCO: 2.5; 0.2
O=NC(S)CCCO ⇌ C=CCC(S)N=O + O: 9.0; -2.5
O=NC(S)CCCO + C ⇌ CC(S)N=O + CCCO: 2.8; 0.4
C=CC=Nc1cccs1 + C ⇌ C=C + CC=Nc1cccs1: 8.0; 6.9
C=CC=Nc1cccs1 + BrBr ⇌ BrCC(Br)C=Nc1cccs1: -24.1; -12.5
C=CC=Nc1cccs1 + Cl ⇌ CC(Cl)C=Nc1cccs1: -12.4; -1.9
C=CC=Nc1cccs1 + O ⇌ CC(O)C=Nc1cccs1: -11.5; -0.1
ON=CC1CNCN1 + [H][H] ⇌ ONCC1CNCN1: -13.8; -5.3
ON=CC1CNCN1 + C ⇌ C=NO + CC1CNCN1: 6.7; 4.7
ON=CC1CNCN1 + ClCl ⇌ ON=CC1NCNC1Cl + Cl: -32.6; -32.1
ON=CC1CNCN1 + ClCl ⇌ ON=CC1CNC(Cl)N1 + Cl: -37.9; -37.8
C#CC1CCC(C#N)N1 + C ⇌ C#CC1CCC(C)N1 + C#N: 6.3; 6.0
C#CC1CCC(C#N)N1 + [H][H] ⇌ C=CC1CCC(C#N)N1: -43.1; -34.2
C#CC1CCC(C#N)N1 + ClCl ⇌ C#CC1NC(C#N)CC1Cl + Cl: -28.0; -27.2
C#CC1CCC(C#N)N1 + O ⇌ C#CC1CCC(C(N)=O)N1: -22.4; -10.7
C=CC(=O)OCC#CC + ClCl ⇌ C=CC(=O)OCC#CCCl + Cl: -23.6; -22.5
C=CC(=O)OCC#CC + [H][H] ⇌ C=CC(=O)OCC=CC: -41.1; -31.4
C=CC(=O)OCC#CC + O ⇌ C=CC(=O)O + CC#CCO: 3.5; 2.0
C=CC(=O)OCC#CC + Cl ⇌ CC#CCOC(=O)CCCl: -13.9; -3.5
CSCC#CCS + C ⇌ C#CCSC + CCS: 4.8; 3.3
CSCC#CCS + [H][H] ⇌ CSCC=CCS: -42.8; -33.4
CSCC#CCS + C ⇌ C#CCS + CCSC: 6.2; 4.5
CSCC#CCS + OO ⇌ CS(=O)CC#CCS + O: -52.9; -51.3